**Conformers, calculated (gas phase, atoms numbered as in the SMILES, hydrogens last, ±0.1 kcal/mol)**

**CC(=O)[C@H]1CNCN[C@@H](C(=O)Nc2cnn[nH]2)C1**

conformer: shape | energy above the lowest (kcal/mol)
1: C1-C2-C4-C5 152°; N8-C9-C10-O11 171°; C9-C10-N12-C13 -176°; C10-N12-C13-C14 179°; hydrogen bond N12-H···N8 2.09 Å; hydrogen bond N17-H···O11 2.10 Å | 0.00
2: C1-C2-C4-C5 86°; N8-C9-C10-O11 -41°; C9-C10-N12-C13 179°; C10-N12-C13-C14 177°; hydrogen bond N12-H···O3 1.85 Å; hydrogen bond N17-H···O11 2.09 Å | 0.79
3: C1-C2-C4-C5 -82°; N8-C9-C10-O11 176°; C9-C10-N12-C13 -180°; C10-N12-C13-C14 -179°; hydrogen bond N12-H···N8 2.09 Å; hydrogen bond N17-H···O11 2.10 Å | 1.70
4: C1-C2-C4-C5 -89°; N8-C9-C10-O11 157°; C9-C10-N12-C13 -177°; C10-N12-C13-C14 180°; hydrogen bond N17-H···O11 2.10 Å | 2.95

**CC(=O)[C@H]1CNCN[C@H](C(=O)OB(O)O)C1**

1: C1-C2-C4-C5 26°; N8-C9-C10-O11 2°; C9-C10-O12-B13 -178°; C10-O12-B13-O14 0°; O12-B13-O14-H28 0°; hydrogen bond O14-H···O11 1.88 Å | 0.00
2: C1-C2-C4-C5 73°; N8-C9-C10-O11 -38°; C9-C10-O12-B13 177°; C10-O12-B13-O14 -180°; O12-B13-O14-H28 -180°; hydrogen bond O15-H···O11 1.87 Å | 1.27
3: C1-C2-C4-C5 -83°; N8-C9-C10-O11 134°; C9-C10-O12-B13 179°; C10-O12-B13-O14 -180°; O12-B13-O14-H28 180°; hydrogen bond O15-H···O11 1.89 Å | 1.90
4: C1-C2-C4-C5 -45°; N8-C9-C10-O11 -26°; C9-C10-O12-B13 177°; C10-O12-B13-O14 0°; O12-B13-O14-H28 0°; hydrogen bond O14-H···O11 1.88 Å | 2.24
5: C1-C2-C4-C5 -68°; N8-C9-C10-O11 -86°; C9-C10-O12-B13 -173°; C10-O12-B13-O14 179°; O12-B13-O14-H28 -180°; hydrogen bond O15-H···O11 1.88 Å | 2.97